# Bonds broken and formed (computed, isolated molecules, 298.15 K, bond dissociation enthalpies in kcal/mol, ±0.5 kcal/mol)

O=C(O)C1C=C([SiH3])C1 + chlorine, ClCl → O=C(O)Cl + [SiH3]C1=CC(Cl)C1; broken C-C in O=C(O)C1C=C([SiH3])C1 81.4, Cl-Cl in chlorine, ClCl 57.8; formed C-Cl in O=C(O)Cl 84.1, C-Cl in [SiH3]C1=CC(Cl)C1 74.5; ΔH 139.2 - 158.6 = -19.4 kcal/mol